**Conformers (calculated, gas phase, atoms numbered as in the SMILES, hydrogens last, ±0.1 kcal/mol)**

CC(=O)O/C=C\C(=O)OCc1cccs1

| conformer | shape | relative energy (kcal/mol) |
| --- | --- | --- |
| 1 | C1-C2-O4-C5 -180°; C2-O4-C5-C6 180°; C5-C6-C7-O8 1°; C6-C7-O9-C10 177°; C7-O9-C10-C11 -83° | 0.00 |
| 2 | C1-C2-O4-C5 178°; C2-O4-C5-C6 179°; C5-C6-C7-O8 -2°; C6-C7-O9-C10 -178°; C7-O9-C10-C11 83° | 0.01 |
| 3 | C1-C2-O4-C5 -180°; C2-O4-C5-C6 176°; C5-C6-C7-O8 -166°; C6-C7-O9-C10 -175°; C7-O9-C10-C11 82° | 0.52 |
| 4 | C1-C2-O4-C5 -179°; C2-O4-C5-C6 176°; C5-C6-C7-O8 -162°; C6-C7-O9-C10 -175°; C7-O9-C10-C11 83° | 0.52 |
| 5 | C1-C2-O4-C5 -178°; C2-O4-C5-C6 -178°; C5-C6-C7-O8 1°; C6-C7-O9-C10 180°; C7-O9-C10-C11 -178° | 0.77 |

CC(=O)O/C=C/C(=O)OCc1ccncc1

| conformer | shape | relative energy (kcal/mol) |
| --- | --- | --- |
| 1 | C1-C2-O4-C5 178°; C2-O4-C5-C6 178°; C5-C6-C7-O8 -1°; C6-C7-O9-C10 179°; C7-O9-C10-C11 -86° | 0.00 |
| 2 | C1-C2-O4-C5 179°; C2-O4-C5-C6 -179°; C5-C6-C7-O8 1°; C6-C7-O9-C10 178°; C7-O9-C10-C11 -83° | 0.01 |
| 3 | C1-C2-O4-C5 -179°; C2-O4-C5-C6 179°; C5-C6-C7-O8 176°; C6-C7-O9-C10 177°; C7-O9-C10-C11 -85° | 0.17 |
| 4 | C1-C2-O4-C5 -179°; C2-O4-C5-C6 -177°; C5-C6-C7-O8 179°; C6-C7-O9-C10 180°; C7-O9-C10-C11 177° | 0.50 |
| 5 | C1-C2-O4-C5 -180°; C2-O4-C5-C6 180°; C5-C6-C7-O8 -1°; C6-C7-O9-C10 -179°; C7-O9-C10-C11 179° | 0.58 |

CC(=O)O/C=C\C(=O)OCc1ccncc1

| conformer | shape | relative energy (kcal/mol) |
| --- | --- | --- |
| 1 | C1-C2-O4-C5 180°; C2-O4-C5-C6 -179°; C5-C6-C7-O8 -2°; C6-C7-O9-C10 -179°; C7-O9-C10-C11 86° | 0.00 |
| 2 | C1-C2-O4-C5 -179°; C2-O4-C5-C6 -180°; C5-C6-C7-O8 1°; C6-C7-O9-C10 -179°; C7-O9-C10-C11 86° | 0.01 |
| 3 | C1-C2-O4-C5 -178°; C2-O4-C5-C6 180°; C5-C6-C7-O8 3°; C6-C7-O9-C10 178°; C7-O9-C10-C11 -77° | 0.18 |
| 4 | C1-C2-O4-C5 -179°; C2-O4-C5-C6 -179°; C5-C6-C7-O8 0°; C6-C7-O9-C10 -180°; C7-O9-C10-C11 179° | 0.72 |
| 5 | C1-C2-O4-C5 -179°; C2-O4-C5-C6 177°; C5-C6-C7-O8 -162°; C6-C7-O9-C10 -177°; C7-O9-C10-C11 88° | 0.81 |

CC(=O)OCOC(=O)/C=C/C(C)C

| conformer | shape | relative energy (kcal/mol) |
| --- | --- | --- |
| 1 | C1-C2-O4-C5 -178°; C2-O4-C5-O6 82°; O4-C5-O6-C7 84°; C5-O6-C7-O8 2°; O6-C7-C9-C10 -178° | 0.00 |
| 2 | C1-C2-O4-C5 -178°; C2-O4-C5-O6 82°; O4-C5-O6-C7 83°; C5-O6-C7-O8 2°; O6-C7-C9-C10 -179° | 0.12 |
| 3 | C1-C2-O4-C5 179°; C2-O4-C5-O6 -79°; O4-C5-O6-C7 -83°; C5-O6-C7-O8 -3°; O6-C7-C9-C10 -4° | 0.15 |
| 4 | C1-C2-O4-C5 -179°; C2-O4-C5-O6 80°; O4-C5-O6-C7 83°; C5-O6-C7-O8 3°; O6-C7-C9-C10 3° | 0.34 |
| 5 | C1-C2-O4-C5 -178°; C2-O4-C5-O6 83°; O4-C5-O6-C7 84°; C5-O6-C7-O8 2°; O6-C7-C9-C10 -177° | 0.52 |

CC(=O)OCOC(=O)/C=C\C(C)C

| conformer | shape | relative energy (kcal/mol) |
| --- | --- | --- |
| 1 | C1-C2-O4-C5 -178°; C2-O4-C5-O6 82°; O4-C5-O6-C7 83°; C5-O6-C7-O8 2°; O6-C7-C9-C10 176° | 0.00 |
| 2 | C1-C2-O4-C5 -178°; C2-O4-C5-O6 75°; O4-C5-O6-C7 81°; C5-O6-C7-O8 7°; O6-C7-C9-C10 21° | 0.64 |
| 3 | C1-C2-O4-C5 180°; C2-O4-C5-O6 74°; O4-C5-O6-C7 81°; C5-O6-C7-O8 5°; O6-C7-C9-C10 19° | 0.65 |
| 4 | C1-C2-O4-C5 -178°; C2-O4-C5-O6 180°; O4-C5-O6-C7 -82°; C5-O6-C7-O8 -1°; O6-C7-C9-C10 175° | 0.86 |
| 5 | C1-C2-O4-C5 -178°; C2-O4-C5-O6 82°; O4-C5-O6-C7 178°; C5-O6-C7-O8 -1°; O6-C7-C9-C10 170° | 0.90 |

CC(=O)OCOC(=O)/C=C\C(N)=O

| conformer | shape | relative energy (kcal/mol) |
| --- | --- | --- |
| 1 | C1-C2-O4-C5 -174°; C2-O4-C5-O6 74°; O4-C5-O6-C7 88°; C5-O6-C7-O8 16°; O6-C7-C9-C10 32° | 0.00 |
| 2 | C1-C2-O4-C5 -178°; C2-O4-C5-O6 82°; O4-C5-O6-C7 80°; C5-O6-C7-O8 2°; O6-C7-C9-C10 176°; hydrogen bond N12-H···O8 1.81 Å | 0.47 |
| 3 | C1-C2-O4-C5 179°; C2-O4-C5-O6 -81°; O4-C5-O6-C7 179°; C5-O6-C7-O8 2°; O6-C7-C9-C10 -175°; hydrogen bond N12-H···O8 1.81 Å | 1.17 |
| 4 | C1-C2-O4-C5 178°; C2-O4-C5-O6 -178°; O4-C5-O6-C7 80°; C5-O6-C7-O8 2°; O6-C7-C9-C10 -179°; hydrogen bond N12-H···O8 1.82 Å | 1.49 |
| 5 | C1-C2-O4-C5 177°; C2-O4-C5-O6 180°; O4-C5-O6-C7 79°; C5-O6-C7-O8 1°; O6-C7-C9-C10 178°; hydrogen bond N12-H···O8 1.82 Å | 1.50 |